Computed reaction enthalpies from bond strengths (isolated molecules, 298.15 K, bond dissociation enthalpies in kcal/mol, ±0.6 kcal/mol):

NC(=O)c1c[nH]c2cc(C3CC3)ccc12 + [H][H] -> O=Cc1c[nH]c2cc(C3CC3)ccc12 + N; broken C-N in NC(=O)c1c[nH]c2cc(C3CC3)ccc12 95.9, H-H in [H][H] 104.1; formed C-H in O=Cc1c[nH]c2cc(C3CC3)ccc12 90.0, N-H in N 107.2; ΔH 200.0 - 197.2 = 2.8 kcal/mol